**Conformers of O[C@H](/C=C\F)c1ccc(Cl)cc1, calculated (isolated molecules, atoms numbered as in the SMILES, hydrogens last, machine-learned potential, ±0.4 kJ/mol)**

conformer: shape, energy above the lowest (kJ/mol)
1: H13-O1-C2-C3 -56°; O1-C2-C3-C4 122°; O1-C2-C6-C7 -170°, 0.00
2: H13-O1-C2-C3 179°; O1-C2-C3-C4 133°; O1-C2-C6-C7 32°, 1.45